# Calculated electron affinities of radicals (isolated molecules, 298.15 K, ±2 kJ/mol)

radical	anion	electron affinity (kJ/mol)
Cc1ccc2c(c1)[N]C=C2Br	Cc1ccc2c(Br)c[n-]c2c1	252
CC[N]C(=O)OCC(C)C	CC[N-]C(=O)OCC(C)C	258